## Weakest bonds of unstable molecules, calculated (isolated molecules, 298.15 K, machine-learned potential, ±2 kJ/mol)

molecule	weakest bond	bond dissociation enthalpy (kJ/mol)
COC(=O)CCC(=O)OO	O-O	194.4
O=C(CC(F)(F)F)OO[N+](=O)[O-]	N-O	118.1